## Geometry and vibrations of C[S@@](=O)c1cc(C2CC2)on1, C7H9NO2S, calculated (isolated molecules, Å, at the energy minimum)

20
C7H9NO2S
O -0.99 -0.19 -0.59
S -0.15 2.55 2.02
C 0.25 -2.48 -1.90
O 1.24 2.53 2.54
H -1.30 2.41 4.07
H -2.16 1.52 2.76
C -1.19 1.72 3.23
H -0.65 -2.68 -1.33
C 0.91 0.67 0.17
C 0.35 -0.22 -0.70
H 1.94 0.89 0.35
H 2.00 -1.13 -1.71
C 0.18 -1.43 -2.96
N -1.35 0.75 0.38
H -0.71 0.80 3.54
H -0.76 -0.92 -3.09
H 0.90 -3.33 -2.06
C -0.22 1.23 0.81
C 0.92 -1.15 -1.67
H 0.78 -1.55 -3.84

Vibrational wavenumbers, cm⁻¹: 25, 43, 113, 118, 180, 191, 230, 276, 341, 377, 387, 438, 516, 648, 670, 696, 712, 796, 812, 836, 905, 921, 935, 955, 976, 994, 1004, 1061, 1071, 1092, 1106, 1126, 1128, 1212, 1223, 1304, 1331, 1348, 1414, 1452, 1469, 1473, 1490, 1511, 1637, 3049, 3155, 3158, 3162, 3164, 3200, 3245, 3258, 3291
Zero-point energy: 402 kJ/mol
Entropy at 298.15 K (vibrations below 60 cm^-1 counted as 60): 432.0 J/(mol K)
Rotational constants (GHz): 3.070, 0.473, 0.438